**Isomers (computed, gas phase, 298.15 K)**

C8H14 (±0.18 kcal/mol):

isomer                   ΔH relative to the lowest isomer listed (kcal/mol)
C=C[C@@H]1C[C@H]1C(C)C   0.2
C=C[C@@H]1C[C@@H]1C(C)C  0.0

C14H17N (±0.7 kcal/mol):

isomer                         ΔH relative to the lowest isomer listed (kcal/mol)
CC(C)c1ccc2c(C3CC3)c[nH]c2c1   27.4
CC(C)c1c[nH]c2cc(C3CC3)ccc12   27.3
C=Cc1c[nH]c2cc(C(C)(C)C)ccc12  18.0
C=Cc1ccc2c(C(C)(C)C)c[nH]c2c1  17.4
CC(C)c1ccc2cccc(CN)c2c1        6.3
CC(C)(C)c1cccc2ccc(N)cc12      5.2
Cc1ccc2ccc(C(C)(C)C)nc2c1      0.5
CC(C)(C)c1ccc2cccc(N)c2c1      0.0

C16H23BrN2O3 (±0.3 kcal/mol):

isomer                                         ΔH relative to the lowest isomer listed (kcal/mol)
CCOc1ccc(OC[C@@]2(Br)CC[C@H](NC(C)=O)CN2)cc1   1.3
CCOc1ccc(OC[C@@]2(Br)CC[C@@H](NC(C)=O)CN2)cc1  0.0

C12H14N2 (±0.6 kcal/mol):

isomer                            ΔH relative to the lowest isomer listed (kcal/mol)
NC[C@H]1C=C[C@H](c2ccncc2)C=C1    25.5
N#Cc1ccc([C@@H]2CC[C@H]2CN)cc1    22.4
N#CC[C@@H]1CC[C@H](c2ccncc2)C1    5.7
N#C[C@@H]1CC[C@H](c2ccc(N)cc2)C1  0.0

C14H18O (±0.7 kcal/mol):

isomer                               ΔH relative to the lowest isomer listed (kcal/mol)
C=CC[C@@H](C=C)C[C@H](C=C)c1ccco1    50.6
CC(C)[C@@H]1C[C@H]1Oc1ccc2c(c1)CC2   43.4
COc1ccc(C#CCC(C)(C)C)cc1             31.8
C=CCC[C@@H](C=C)c1ccc(OC)cc1         31.0
C=C(C)[C@@H]1CC[C@H]1c1ccc(OC)cc1    29.2
C=C[C@@H](O/C=C/C(C)C)c1ccccc1       27.1
Cc1ccc(/C=C(/CCO)C2CC2)cc1           24.8
c1ccc(O[C@@H]2CC[C@@H](C3CC3)C2)cc1  18.7
Cc1ccc(CC(=C=O)C(C)(C)C)cc1          6.5
CC(=O)C[C@@H]1CC[C@H]1c1ccc(C)cc1    4.6
CC(C)(C)C/C=C/c1cccc(C=O)c1          1.3
Cc1ccc([C@@H]2CCC=C[C@H]2CO)cc1      0.0

C4H9BrO3 (±0.18 kcal/mol):

isomer                   ΔH relative to the lowest isomer listed (kcal/mol)
CO[C@@H](O)[C@H](O)CBr   0.2
CO[C@@H](O)[C@@H](O)CBr  0.0